Vibrations, computed (gas phase, harmonic):

**CO[C@H]1CC[C@H](NC(=O)N[C@@H]2CCc3nonc3[C@H]2OC)S1, C13H20N4O4S**

Vibrational wavenumbers, cm⁻¹: 17, 21, 34, 45, 70, 77, 84, 105, 128, 130, 164, 168, 179, 204, 220, 228, 250, 266, 300, 329, 334, 349, 384, 391, 411, 431, 448, 482, 487, 515, 570, 582, 614, 628, 645, 699, 712, 717, 730, 780, 800, 820, 869, 877, 884, 893, 916, 943, 947, 979, 992, 1003, 1008, 1033, 1037, 1069, 1093, 1110, 1124, 1137, 1145, 1165, 1181, 1184, 1190, 1197, 1212, 1221, 1224, 1235, 1238, 1247, 1253, 1295, 1321, 1332, 1342, 1348, 1357, 1369, 1372, 1382, 1387, 1393, 1443, 1477, 1478, 1483, 1485, 1488, 1491, 1498, 1499, 1502, 1518, 1519, 1524, 1548, 1619, 1754, 3005, 3015, 3035, 3036, 3050, 3066, 3069, 3071, 3072, 3085, 3099, 3110, 3122, 3123, 3125, 3132, 3151, 3153, 3591, 3614
Zero-point energy: 216.0 kcal/mol
Entropy at 298.15 K (vibrations below 60 cm^-1 counted as 60): 638.4 J/(mol K)
Rotational constants (GHz): 0.607, 0.102, 0.097

**CO[C@H]1CC[C@@H](NC(=O)N[C@@H]2CCc3nonc3[C@H]2OC)S1, C13H20N4O4S**

Vibrational wavenumbers, cm⁻¹: 11, 16, 25, 44, 60, 66, 89, 109, 124, 131, 148, 187, 195, 208, 226, 231, 248, 276, 301, 327, 337, 346, 379, 398, 426, 436, 452, 484, 500, 525, 550, 579, 608, 616, 628, 691, 700, 714, 735, 771, 788, 804, 877, 879, 880, 918, 925, 941, 948, 991, 998, 1001, 1006, 1034, 1043, 1069, 1109, 1120, 1128, 1134, 1148, 1182, 1184, 1187, 1190, 1205, 1218, 1219, 1235, 1237, 1240, 1247, 1269, 1302, 1320, 1324, 1344, 1356, 1359, 1366, 1375, 1382, 1385, 1397, 1444, 1475, 1482, 1483, 1488, 1496, 1498, 1498, 1502, 1516, 1519, 1520, 1527, 1552, 1620, 1765, 3006, 3016, 3036, 3046, 3050, 3061, 3065, 3070, 3072, 3085, 3108, 3110, 3122, 3122, 3124, 3137, 3147, 3151, 3584, 3610
Zero-point energy: 216.2 kcal/mol
Entropy at 298.15 K (vibrations below 60 cm^-1 counted as 60): 638.7 J/(mol K)
Rotational constants (GHz): 0.525, 0.111, 0.107